**Reaction enthalpies from bond strengths (calculated, gas phase, 298.15 K, bond dissociation enthalpies in kcal/mol, ±0.6 kcal/mol)**

CC(C)(C)C(C#N)NC(=O)c1ccccc1 + S → O=C(S)c1ccccc1 + CC(C)(C)C(N)C#N: ΔH 11.2 kcal/mol
  broken: C-N in CC(C)(C)C(C#N)NC(=O)c1ccccc1 96.7, S-H in S 90.9
  formed: C-S in O=C(S)c1ccccc1 74.5, N-H in CC(C)(C)C(N)C#N 101.9

NCC1CCOC1=O + OO → NCC1CC(O)OC1=O + O: ΔH -74.5 kcal/mol
  broken: C-H in NCC1CCOC1=O 97.3, O-O in OO 50.1
  formed: C-O in NCC1CC(O)OC1=O 103.3, H-O in O 118.6

C=C(C)C(N)C(=O)NCc1ccc(OC)cc1 + C → CC + C=CC(N)C(=O)NCc1ccc(OC)cc1: ΔH 6.6 kcal/mol
  broken: C-C in C=C(C)C(N)C(=O)NCc1ccc(OC)cc1 102.1, C-H in C 104.7
  formed: C-C in CC 90.0, C-H in C=CC(N)C(=O)NCc1ccc(OC)cc1 110.2

OCc1cc(O)ccc1Br + S → OCS + Oc1ccc(Br)cc1: ΔH 5.4 kcal/mol
  broken: C-C in OCc1cc(O)ccc1Br 101.3, S-H in S 90.9
  formed: C-S in OCS 72.8, C-H in Oc1ccc(Br)cc1 114.0